# Calculated tautomeric equilibria (gas phase, 298.15 K, ±0.016 eV)

tautomer A: tautomer B; ΔH (A to B) (eV); ΔG (A to B) (eV)
O=C1CCC(CF)N1: OC1=CCC(CF)N1; 1.122; 1.131
O=C1CCC(CF)N1: OC1=NC(CF)CC1; 0.474; 0.488
COCSC(=O)CN: COCSC(O)C=N; 0.571; 0.610
COCSC(=O)CN: COCSC(O)=CN; 0.520; 0.553
O=C1CCC(Br)O1: OC1=CCC(Br)O1; 1.028; 1.015